Computed acidities of C=CC(OCC=C[N+](=O)[O-])OC(C)=O (isolated molecules, 298.15 K, ±0.03 eV)

ion formed: atom | deprotonation enthalpy (eV)
- C=CC(OCC=C[N+](=O)[O-])OC([CH2-])=O: C | 15.389